**Enthalpies of homolysis, calculated (isolated molecules, 298.15 K, some bonds left out, from a machine-learned potential, ±0.03 eV)**

CSCOC(=O)C=Cc1ccc(N)cc1:

bond,radicals formed,enthalpy of homolysis (eV)
C-S,[CH3] + Nc1ccc(C=CC(=O)OC[S])cc1,3.186
C-S,C[S] + [CH2]OC(=O)C=Cc1ccc(N)cc1,3.098
C-O,[CH2]SC + Nc1ccc(C=CC([O])=O)cc1,3.496
C-O,CSC[O] + Nc1ccc(C=C[C]=O)cc1,4.174
C-C,CSCO[C]=O + [CH]=Cc1ccc(N)cc1,4.655
C-C,[CH]=CC(=O)OCSC + Nc1cc[c]cc1,5.253
C-N,CSCOC(=O)C=Cc1cc[c]cc1 + [NH2],4.570
C-H,[CH2]SCOC(=O)C=Cc1ccc(N)cc1 + [H],4.101
C-H,CS[CH]OC(=O)C=Cc1ccc(N)cc1 + [H],4.111
C-H,CSCOC(=O)[C]=Cc1ccc(N)cc1 + [H],4.878
C-H,CSCOC(=O)C=[C]c1ccc(N)cc1 + [H],4.532
C-H,CSCOC(=O)C=Cc1[c]cc(N)cc1 + [H],4.866
C-H,CSCOC(=O)C=Cc1c[c]c(N)cc1 + [H],4.911
N-H,CSCOC(=O)C=Cc1ccc([NH])cc1 + [H],3.891

C[Si](C)(C)COC(=O)C=CBr:

bond,radicals formed,enthalpy of homolysis (eV)
C-Si,[CH3] + C[Si](C)COC(=O)C=CBr,4.025
C-Si,C[Si](C)C + [CH2]OC(=O)C=CBr,3.776
C-O,[CH2][Si](C)(C)C + [O]C(=O)C=CBr,3.692
C-O,C[Si](C)(C)C[O] + O=[C]C=CBr,3.946
C-C,C[Si](C)(C)CO[C]=O + [CH]=CBr,4.480
C-Br,[CH]=CC(=O)OC[Si](C)(C)C + [Br],3.511
C-H,[CH2][Si](C)(C)COC(=O)C=CBr + [H],4.386
C-H,C[Si](C)(C)[CH]OC(=O)C=CBr + [H],4.054
C-H,C[Si](C)(C)COC(=O)[C]=CBr + [H],4.855
C-H,C[Si](C)(C)COC(=O)C=[C]Br + [H],4.740

Cc1ccc(C=CC(=O)OCCN)cc1:

bond,radicals formed,enthalpy of homolysis (eV)
C-C,[CH3] + NCCOC(=O)C=Cc1cc[c]cc1,4.498
C-C,Cc1cc[c]cc1 + [CH]=CC(=O)OCCN,5.199
C-C,[CH]=Cc1ccc(C)cc1 + NCCO[C]=O,4.616
C-O,Cc1ccc(C=C[C]=O)cc1 + NCC[O],4.301
C-O,Cc1ccc(C=CC([O])=O)cc1 + [CH2]CN,3.911
C-N,[CH2]COC(=O)C=Cc1ccc(C)cc1 + [NH2],3.766
C-H,[CH2]c1ccc(C=CC(=O)OCCN)cc1 + [H],3.807
C-H,Cc1[c]cc(C=CC(=O)OCCN)cc1 + [H],4.877
C-H,Cc1c[c]c(C=CC(=O)OCCN)cc1 + [H],4.860
C-H,Cc1ccc([C]=CC(=O)OCCN)cc1 + [H],4.518
C-H,Cc1ccc(C=[C]C(=O)OCCN)cc1 + [H],4.864
C-H,Cc1ccc(C=CC(=O)O[CH]CN)cc1 + [H],4.235
C-H,Cc1ccc(C=CC(=O)OC[CH]N)cc1 + [H],3.863
N-H,Cc1ccc(C=CC(=O)OCC[NH])cc1 + [H],4.360

Cc1ccc(COC(=O)C=CC(=O)O)cc1:

bond,radicals formed,enthalpy of homolysis (eV)
C-C,[CH3] + O=C(O)C=CC(=O)OCc1cc[c]cc1,4.487
C-C,Cc1cc[c]cc1 + [CH2]OC(=O)C=CC(=O)O,4.431
C-O,[CH2]c1ccc(C)cc1 + [O]C(=O)C=CC(=O)O,3.391
C-O,Cc1ccc(C[O])cc1 + O=[C]C=CC(=O)O,3.899
C-C,Cc1ccc(CO[C]=O)cc1 + [CH]=CC(=O)O,4.538
C-C,[CH]=CC(=O)OCc1ccc(C)cc1 + O=[C]O,4.523
C-O,Cc1ccc(COC(=O)C=C[C]=O)cc1 + [OH],4.741
C-H,[CH2]c1ccc(COC(=O)C=CC(=O)O)cc1 + [H],3.894
C-H,Cc1[c]cc(COC(=O)C=CC(=O)O)cc1 + [H],4.886
C-H,Cc1c[c]c(COC(=O)C=CC(=O)O)cc1 + [H],4.898
C-H,Cc1ccc([CH]OC(=O)C=CC(=O)O)cc1 + [H],3.733
C-H,Cc1ccc(COC(=O)[C]=CC(=O)O)cc1 + [H],4.906
C-H,Cc1ccc(COC(=O)C=[C]C(=O)O)cc1 + [H],4.911
O-H,Cc1ccc(COC(=O)C=CC([O])=O)cc1 + [H],4.777

N#CC=CC(=O)OCOc1ccccc1:

bond,radicals formed,enthalpy of homolysis (eV)
C-C,[C]#N + [CH]=CC(=O)OCOc1ccccc1,5.691
C-C,[CH]=CC#N + O=[C]OCOc1ccccc1,4.573
C-O,N#CC=C[C]=O + [O]COc1ccccc1,4.251
C-O,N#CC=CC([O])=O + [CH2]Oc1ccccc1,3.992
C-O,[CH2]OC(=O)C=CC#N + [O]c1ccccc1,2.974
C-O,N#CC=CC(=O)OC[O] + [c]1ccccc1,4.329
C-H,N#C[C]=CC(=O)OCOc1ccccc1 + [H],4.638
C-H,N#CC=[C]C(=O)OCOc1ccccc1 + [H],4.975
C-H,N#CC=CC(=O)O[CH]Oc1ccccc1 + [H],4.275
C-H,N#CC=CC(=O)OCOc1[c]cccc1 + [H],4.894
C-H,N#CC=CC(=O)OCOc1c[c]ccc1 + [H],4.887
C-H,N#CC=CC(=O)OCOc1cc[c]cc1 + [H],4.933

N#CCC=CC(=O)OCOC(F)(F)F:

bond,radicals formed,enthalpy of homolysis (eV)
C-C,[C]#N + [CH2]C=CC(=O)OCOC(F)(F)F,4.443
C-C,[CH2]C#N + [CH]=CC(=O)OCOC(F)(F)F,4.121
C-C,[CH]=CCC#N + O=[C]OCOC(F)(F)F,4.642
C-O,N#CCC=C[C]=O + [O]COC(F)(F)F,4.199
C-O,N#CCC=CC([O])=O + [CH2]OC(F)(F)F,3.963
C-O,[CH2]OC(=O)C=CCC#N + [O]C(F)(F)F,4.258
C-O,N#CCC=CC(=O)OC[O] + F[C](F)F,4.364
C-F,N#CCC=CC(=O)OCO[C](F)F + [F],5.557
C-H,N#C[CH]C=CC(=O)OCOC(F)(F)F + [H],3.562
C-H,N#CC[C]=CC(=O)OCOC(F)(F)F + [H],4.843
C-H,N#CCC=[C]C(=O)OCOC(F)(F)F + [H],4.962
C-H,N#CCC=CC(=O)O[CH]OC(F)(F)F + [H],4.388

N#CCCOC(=O)C=CC(=O)O:

bond,radicals formed,enthalpy of homolysis (eV)
C-C,[C]#N + [CH2]COC(=O)C=CC(=O)O,5.209
C-C,[CH2]C#N + [CH2]OC(=O)C=CC(=O)O,3.528
C-O,[CH2]CC#N + [O]C(=O)C=CC(=O)O,3.926
C-O,N#CCC[O] + O=[C]C=CC(=O)O,3.864
C-C,N#CCCO[C]=O + [CH]=CC(=O)O,4.590
C-C,[CH]=CC(=O)OCCC#N + O=[C]O,4.512
C-O,N#CCCOC(=O)C=C[C]=O + [OH],4.751
C-H,N#C[CH]COC(=O)C=CC(=O)O + [H],4.092
C-H,N#CC[CH]OC(=O)C=CC(=O)O + [H],4.298
C-H,N#CCCOC(=O)[C]=CC(=O)O + [H],4.890
C-H,N#CCCOC(=O)C=[C]C(=O)O + [H],4.807
O-H,N#CCCOC(=O)C=CC([O])=O + [H],4.800

N#CCOC(=O)C=CC1CO1:

bond,radicals formed,enthalpy of homolysis (eV)
C-C,[C]#N + [CH2]OC(=O)C=CC1CO1,4.934
C-O,[CH2]C#N + [O]C(=O)C=CC1CO1,3.336
C-O,N#CC[O] + O=[C]C=CC1CO1,4.360
C-C,N#CCO[C]=O + [CH]=CC1CO1,4.718
C-C,[CH]=CC(=O)OCC#N + [CH]1CO1,4.753
C-H,N#C[CH]OC(=O)C=CC1CO1 + [H],3.911
C-H,N#CCOC(=O)[C]=CC1CO1 + [H],4.931
C-H,N#CCOC(=O)C=[C]C1CO1 + [H],4.831
C-H,N#CCOC(=O)C=C[C]1CO1 + [H],3.854
C-H,N#CCOC(=O)C=CC1[CH]O1 + [H],4.537